Bond dissociation enthalpies (calculated, isolated molecules, 298.15 K, some bonds left out, machine-learned potential, ±2 kJ/mol)

CCC=C[Si](C)(C)C

| bond | radicals formed | bond dissociation enthalpy (kJ/mol) |
| --- | --- | --- |
| C-H | CC[C]=C[Si](C)(C)C + hydrogen atom, [H] | 441 |
| C-Si | [CH]=CCC + C[Si](C)C | 429 |
| C-H | CCC=[C][Si](C)(C)C + hydrogen atom, [H] | 428 |
| C-H | [CH2]CC=C[Si](C)(C)C + hydrogen atom, [H] | 426 |
| C-H | [CH2][Si](C)(C)C=CCC + hydrogen atom, [H] | 424 |
| C-C | ethyl radical, [CH2]C + [CH]=C[Si](C)(C)C | 406 |
| C-Si | CCC=C[Si](C)C + methyl radical, [CH3] | 382 |
| C-H | C[CH]C=C[Si](C)(C)C + hydrogen atom, [H] | 351 |
| C-C | methyl radical, [CH3] + [CH2]C=C[Si](C)(C)C | 312 |

CSc1cccc(C)n1

| bond | radicals formed | bond dissociation enthalpy (kJ/mol) |
| --- | --- | --- |
| C-H | CSc1[c]ccc(C)n1 + hydrogen atom, [H] | 477 |
| C-H | CSc1cc[c]c(C)n1 + hydrogen atom, [H] | 475 |
| C-H | CSc1c[c]cc(C)n1 + hydrogen atom, [H] | 468 |
| C-C | CSc1ccc[c]n1 + methyl radical, [CH3] | 420 |
| C-H | [CH2]Sc1cccc(C)n1 + hydrogen atom, [H] | 395 |
| C-H | [CH2]c1cccc(SC)n1 + hydrogen atom, [H] | 379 |
| C-S | methyl radical, [CH3] + Cc1cccc([S])n1 | 308 |

CC(C)NC(N)=O

| bond | radicals formed | bond dissociation enthalpy (kJ/mol) |
| --- | --- | --- |
| N-H | CC(C)NC([NH])=O + hydrogen atom, [H] | 448 |
| N-H | CC(C)[N]C(N)=O + hydrogen atom, [H] | 432 |
| C-H | [CH2]C(C)NC(N)=O + hydrogen atom, [H] | 427 |
| C-N | CC(C)N[C]=O + amino radical, [NH2] | 403 |
| C-N | CC(C)[NH] + N[C]=O | 397 |
| C-H | C[C](C)NC(N)=O + hydrogen atom, [H] | 396 |
| C-N | isopropyl radical, C[CH]C + [NH]C(N)=O | 384 |
| C-C | methyl radical, [CH3] + C[CH]NC(N)=O | 351 |

Cc1cccc(Cl)c1

| bond | radicals formed | bond dissociation enthalpy (kJ/mol) |
| --- | --- | --- |
| C-H | Cc1cc[c]c(Cl)c1 + hydrogen atom, [H] | 480 |
| C-H | Cc1[c]c(Cl)ccc1 + hydrogen atom, [H] | 478 |
| C-H | Cc1[c]ccc(Cl)c1 + hydrogen atom, [H] | 474 |
| C-H | Cc1c[c]cc(Cl)c1 + hydrogen atom, [H] | 472 |
| C-C | methyl radical, [CH3] + Clc1c[c]ccc1 | 433 |
| C-Cl | Cc1c[c]ccc1 + chlorine atom, [Cl] | 406 |
| C-H | [CH2]c1cccc(Cl)c1 + hydrogen atom, [H] | 376 |

CCC(C)(C)O

| bond | radicals formed | bond dissociation enthalpy (kJ/mol) |
| --- | --- | --- |
| O-H | CCC(C)(C)[O] + hydrogen atom, [H] | 444 |
| C-H | [CH2]C(C)(O)CC + hydrogen atom, [H] | 427 |
| C-H | [CH2]CC(C)(C)O + hydrogen atom, [H] | 421 |
| C-H | C[CH]C(C)(C)O + hydrogen atom, [H] | 413 |
| C-O | CC[C](C)C + hydroxyl radical, [OH] | 402 |
| C-C | methyl radical, [CH3] + [CH2]C(C)(C)O | 375 |
| C-C | CC[C](C)O + methyl radical, [CH3] | 359 |
| C-C | ethyl radical, [CH2]C + C[C](C)O | 354 |

OCNc1cccnc1

| bond | radicals formed | bond dissociation enthalpy (kJ/mol) |
| --- | --- | --- |
| C-H | OCNc1c[c]cnc1 + hydrogen atom, [H] | 471 |
| C-H | OCNc1[c]ccnc1 + hydrogen atom, [H] | 465 |
| C-H | OCNc1cc[c]nc1 + hydrogen atom, [H] | 454 |
| O-H | [O]CNc1cccnc1 + hydrogen atom, [H] | 445 |
| C-H | OCNc1[c]nccc1 + hydrogen atom, [H] | 438 |
| C-N | [NH]CO + [c]1cccnc1 | 422 |
| C-H | O[CH]Nc1cccnc1 + hydrogen atom, [H] | 394 |
| N-H | OC[N]c1cccnc1 + hydrogen atom, [H] | 376 |
| C-O | hydroxyl radical, [OH] + [CH2]Nc1cccnc1 | 374 |
| C-N | [CH2]O + [NH]c1cccnc1 | 312 |

CC(=O)n1ncnc1O

| bond | radicals formed | bond dissociation enthalpy (kJ/mol) |
| --- | --- | --- |
| C-O | CC(=O)n1[c]ncn1 + hydroxyl radical, [OH] | 522 |
| C-H | CC(=O)n1n[c]nc1O + hydrogen atom, [H] | 495 |
| C-H | [CH2]C(=O)n1ncnc1O + hydrogen atom, [H] | 409 |
| C-C | methyl radical, [CH3] + O=[C]n1ncnc1O | 409 |
| O-H | CC(=O)n1ncnc1[O] + hydrogen atom, [H] | 392 |
| C-N | acetyl radical, C[C]=O + OC1=NC=N[N]1 | 383 |

C=C(C)C(O)(C#N)CN

| bond | radicals formed | bond dissociation enthalpy (kJ/mol) |
| --- | --- | --- |
| C-H | [CH]=C(C)C(O)(C#N)CN + hydrogen atom, [H] | 468 |
| O-H | C=C(C)C([O])(C#N)CN + hydrogen atom, [H] | 453 |
| N-H | C=C(C)C(O)(C#N)C[NH] + hydrogen atom, [H] | 428 |
| C-C | C=[C]C(O)(C#N)CN + methyl radical, [CH3] | 427 |
| C-C | C=C(C)[C](O)CN + [C]#N | 418 |
| C-H | C=C(C)C(O)(C#N)[CH]N + hydrogen atom, [H] | 398 |
| C-N | [CH2]C(O)(C#N)C(=C)C + amino radical, [NH2] | 383 |
| C-H | [CH2]C(=C)C(O)(C#N)CN + hydrogen atom, [H] | 370 |
| C-C | C=[C]C + N#C[C](O)CN | 360 |
| C-O | C=C(C)[C](C#N)CN + hydroxyl radical, [OH] | 328 |
| C-C | C=C(C)[C](O)C#N + [CH2]N | 269 |